Bond dissociation enthalpies (computed, gas phase, 298.15 K, machine-learned potential, ±0.02 eV)

**N#Cc1cccc(OCCN)c1**

bond  radicals formed               bond dissociation enthalpy (eV)
C-O   N#Cc1cccc([O])c1 + [CH2]CN    3.093
C-C   [CH2]Oc1cccc(C#N)c1 + [CH2]N  3.574
C-N   [CH2]COc1cccc(C#N)c1 + [NH2]  3.786
C-H   N#Cc1cccc(OC[CH]N)c1 + [H]    3.990
C-H   N#Cc1cccc(O[CH]CN)c1 + [H]    4.223
N-H   N#Cc1cccc(OCC[NH])c1 + [H]    4.376
C-O   N#Cc1c[c]ccc1 + NCC[O]        4.466
C-H   N#Cc1cc[c]c(OCCN)c1 + [H]     4.913
C-H   N#Cc1c[c]cc(OCCN)c1 + [H]     4.914
C-H   N#Cc1[c]c(OCCN)ccc1 + [H]     4.969
C-H   N#Cc1[c]ccc(OCCN)c1 + [H]     5.008
C-C   [C]#N + NCCOc1c[c]ccc1        5.797

**OCCC1=CC2CCC1C2**

bond  radicals formed             bond dissociation enthalpy (eV)
C-C   [CH2]O + [CH2]C1=CC2CCC1C2  3.114
C-H   OC[CH]C1=CC2CCC1C2 + [H]    3.703
C-H   O[CH]CC1=CC2CCC1C2 + [H]    4.109
C-O   [OH] + [CH2]CC1=CC2CCC1C2   4.154
C-H   OCCC1=CC2C[CH]C1C2 + [H]    4.304
C-H   OCCC1=CC2[CH]CC1C2 + [H]    4.308
C-H   OCCC1=CC2[CH]C1CC2 + [H]    4.538
O-H   [O]CCC1=CC2CCC1C2 + [H]     4.613
C-C   [CH2]CO + [C]1=CC2CCC1C2    4.640
C-H   OCCC1=CC2CC[C]1C2 + [H]     4.693
C-H   OCCC1=C[C]2CCC1C2 + [H]     4.696
C-H   OCCC1=[C]C2CCC1C2 + [H]     4.952

**C#Cc1c(Cl)cccc1-c1ccccc1**

bond  radicals formed                   bond dissociation enthalpy (eV)
C-Cl  C#Cc1[c]cccc1-c1ccccc1 + [Cl]     4.192
C-H   C#Cc1c(Cl)cccc1-c1c[c]ccc1 + [H]  4.886
C-H   C#Cc1c(Cl)cccc1-c1[c]cccc1 + [H]  4.890
C-H   C#Cc1c(Cl)cccc1-c1cc[c]cc1 + [H]  4.896
C-H   C#Cc1c(Cl)c[c]cc1-c1ccccc1 + [H]  4.903
C-H   C#Cc1c(-c2ccccc2)[c]ccc1Cl + [H]  4.927
C-H   C#Cc1c(Cl)[c]ccc1-c1ccccc1 + [H]  4.972
C-C   C#Cc1[c]cccc1Cl + [c]1ccccc1      5.121
C-H   [C]#Cc1c(Cl)cccc1-c1ccccc1 + [H]  5.680
C-C   [C]#C + Clc1[c]c(-c2ccccc2)ccc1   6.023

**O=C(NCO)c1cccc(C(F)(F)F)c1**

bond  radicals formed                       bond dissociation enthalpy (eV)
C-O   [CH2]NC(=O)c1cccc(C(F)(F)F)c1 + [OH]  4.006
C-H   O=C(N[CH]O)c1cccc(C(F)(F)F)c1 + [H]   4.011
C-N   [NH]C(=O)c1cccc(C(F)(F)F)c1 + [CH2]O  4.199
C-N   O=[C]c1cccc(C(F)(F)F)c1 + [NH]CO      4.246
C-C   O=[C]NCO + FC(F)(F)c1c[c]ccc1         4.437
N-H   O=C([N]CO)c1cccc(C(F)(F)F)c1 + [H]    4.660
O-H   [O]CNC(=O)c1cccc(C(F)(F)F)c1 + [H]    4.671
C-C   O=C(NCO)c1c[c]ccc1 + F[C](F)F         4.758
C-H   O=C(NCO)c1[c]ccc(C(F)(F)F)c1 + [H]    4.842
C-H   O=C(NCO)c1[c]c(C(F)(F)F)ccc1 + [H]    4.871
C-H   O=C(NCO)c1c[c]cc(C(F)(F)F)c1 + [H]    4.913
C-H   O=C(NCO)c1cc[c]c(C(F)(F)F)c1 + [H]    4.964
C-F   O=C(NCO)c1cccc([C](F)F)c1 + [F]       5.153